Computed bonds broken and formed (isolated molecules, 298.15 K, bond dissociation enthalpies in kcal/mol, ±0.5 kcal/mol):

CC(C)(C)C(N)C(=O)NC[N+](=O)[O-] + [H][H] (hydrogen) → NCC(=O)NC[N+](=O)[O-] + CC(C)C (isobutane): ΔH -6.3 kcal/mol
  broken: C-C in CC(C)(C)C(N)C(=O)NC[N+](=O)[O-] 68.7, H-H in [H][H] (hydrogen) 104.1
  formed: C-H in NCC(=O)NC[N+](=O)[O-] 82.3, C-H in CC(C)C (isobutane) 96.8

O=[N+]([O-])c1ccc(-c2ccno2)cc1 + N (ammonia) → Nc1ccc([N+](=O)[O-])cc1 + c1cnoc1: ΔH 7.8 kcal/mol
  broken: C-C in O=[N+]([O-])c1ccc(-c2ccno2)cc1 126.2, N-H in N (ammonia) 107.2
  formed: C-N in Nc1ccc([N+](=O)[O-])cc1 106.7, C-H in c1cnoc1 118.9

N#CC1CN(O)CCO1 + CCl (chloromethane) → C (methane) + N#CC1CN(O)C(Cl)CO1: ΔH -6.1 kcal/mol
  broken: H-C in N#CC1CN(O)CCO1 96.1, C-Cl in CCl (chloromethane) 83.6
  formed: H-C in C (methane) 104.7, C-Cl in N#CC1CN(O)C(Cl)CO1 81.1

N#CCC=CC(=O)CO + F (hydrogen fluoride) → O=C(C=CCF)CO + C#N (hydrogen cyanide): ΔH 17.7 kcal/mol
  broken: C-C in N#CCC=CC(=O)CO 102.0, F-H in F (hydrogen fluoride) 136.3
  formed: C-F in O=C(C=CCF)CO 94.3, C-H in C#N (hydrogen cyanide) 126.3